Computed vibrations (isolated molecules, harmonic)

**CC(=O)[C@@H](N)C(=O)NCC1CC1, C8H14N2O2**

Frequencies (harmonic, cm-1): 28, 36, 59, 80, 93, 135, 179, 223, 259, 284, 317, 336, 356, 396, 458, 505, 521, 632, 639, 685, 747, 786, 801, 818, 851, 872, 913, 952, 960, 992, 1032, 1035, 1052, 1082, 1112, 1134, 1137, 1183, 1200, 1205, 1222, 1230, 1273, 1299, 1328, 1369, 1371, 1407, 1437, 1461, 1476, 1478, 1483, 1521, 1567, 1636, 1736, 1770, 3024, 3055, 3056, 3108, 3131, 3144, 3148, 3161, 3172, 3232, 3245, 3498, 3582, 3610
Zero-point energy: 139.1 kcal/mol
Entropy at 298.15 K (vibrations below 60 cm^-1 counted as 60): 476.7 J/(mol K)
Rotational constants (GHz): 1.558, 0.544, 0.491

**CC(=O)[C@@H](N)C(=O)NCC1CCC1, C9H16N2O2**

Frequencies (harmonic, cm-1): 16, 33, 51, 72, 78, 126, 145, 187, 237, 248, 275, 301, 318, 360, 390, 483, 528, 548, 609, 634, 664, 707, 743, 757, 776, 830, 854, 908, 919, 937, 941, 972, 983, 985, 1042, 1050, 1119, 1133, 1149, 1155, 1185, 1208, 1232, 1252, 1255, 1262, 1262, 1270, 1276, 1281, 1338, 1370, 1388, 1405, 1406, 1474, 1479, 1481, 1483, 1489, 1516, 1568, 1643, 1735, 1770, 3044, 3045, 3055, 3057, 3065, 3066, 3068, 3111, 3113, 3122, 3125, 3135, 3170, 3486, 3573, 3610
Zero-point energy: 157.4 kcal/mol
Entropy at 298.15 K (vibrations below 60 cm^-1 counted as 60): 496.0 J/(mol K)
Rotational constants (GHz): 1.163, 0.500, 0.471